Geometry, computed (gas phase, Å, at the energy minimum)

CN[C@@H]1CO[C@@]2(S(N)(=O)=O)[C@H](OC(F)(F)F)CC[C@]12N(C)C, C11H20F3N3O4S:

Rotational constants (GHz): 0.436, 0.224, 0.184

42
CN[C@@H]1CO[C@@]2(S(N)(=O)=O)[C@H](OC(F)(F)F)CC[C@]12N(C)C C11H20F3N3O4S
C 1.30 2.58 2.92
N 1.39 1.42 2.04
C 0.42 1.47 0.97
C -1.09 1.28 1.35
O -1.62 0.13 0.62
C -0.51 -0.61 0.20
S -0.22 -1.77 1.66
N -1.69 -2.44 1.87
O 0.00 -0.95 2.81
O 0.68 -2.83 1.34
C -0.47 -1.46 -1.07
O -1.17 -2.71 -0.93
C -1.65 -3.22 -2.07
F -2.59 -2.45 -2.62
F -0.70 -3.39 -3.00
F -2.19 -4.40 -1.80
C 1.06 -1.62 -1.27
C 1.75 -0.55 -0.37
C 0.59 0.41 -0.13
N 0.31 1.03 -1.47
C -0.96 1.74 -1.64
C 1.38 1.92 -1.89
H 2.03 2.48 3.72
H 0.31 2.72 3.37
H 1.54 3.48 2.35
H 1.26 0.58 2.58
H 0.53 2.46 0.52
H -1.20 1.10 2.42
H -1.71 2.13 1.05
H -1.93 -3.04 1.09
H -2.40 -1.74 2.04
H -0.93 -0.91 -1.88
H 1.30 -1.45 -2.32
H 1.36 -2.63 -0.99
H 2.09 -0.99 0.57
H 2.62 -0.10 -0.84
H -1.02 2.67 -1.05
H -1.81 1.12 -1.40
H -1.03 2.03 -2.69
H 2.34 1.43 -1.89
H 1.46 2.82 -1.26
H 1.16 2.25 -2.90

CN[C@@H]1CO[C@]2(S(N)(=O)=O)[C@@H](OC(F)(F)F)CC[C@@]12N(C)C, C11H20F3N3O4S:

Rotational constants (GHz): 0.428, 0.224, 0.184

42
CN[C@@H]1CO[C@]2(S(N)(=O)=O)[C@@H](OC(F)(F)F)CC[C@@]12N(C)C C11H20F3N3O4S
C 2.35 -1.08 -2.79
N 1.56 -1.80 -1.80
C 1.45 -1.04 -0.56
C 1.04 -1.96 0.62
O 0.09 -1.25 1.45
C 0.08 0.08 1.00
S 1.43 0.87 2.05
N 0.97 0.48 3.56
O 2.64 0.14 1.81
O 1.40 2.29 1.96
C -1.14 0.98 1.04
O -1.41 1.51 2.35
C -2.69 1.82 2.59
F -3.18 2.69 1.70
F -3.49 0.75 2.55
F -2.77 2.35 3.79
C -0.75 2.07 0.00
C 0.46 1.50 -0.80
C 0.32 0.00 -0.53
N -0.93 -0.42 -1.20
C -1.53 -1.71 -0.88
C -0.97 -0.26 -2.65
H 3.34 -0.79 -2.43
H 1.82 -0.17 -3.08
H 2.47 -1.70 -3.68
H 2.03 -2.68 -1.59
H 2.39 -0.55 -0.31
H 0.55 -2.86 0.26
H 1.90 -2.22 1.23
H 0.91 -0.53 3.69
H 0.11 0.95 3.82
H -2.01 0.42 0.71
H -1.60 2.28 -0.65
H -0.48 2.98 0.53
H 1.40 1.88 -0.41
H 0.42 1.78 -1.85
H -2.54 -1.72 -1.30
H -1.62 -1.87 0.19
H -0.98 -2.55 -1.33
H -2.01 -0.33 -2.96
H -0.60 0.71 -2.96
H -0.40 -1.04 -3.17

CN[C@@H]1CO[C@@H]2CC[C@H]3CCSC[C@]32C1, C12H21NOS:

Rotational constants (GHz): 0.802, 0.424, 0.326

36
CN[C@@H]1CO[C@@H]2CC[C@H]3CCSC[C@]32C1 C12H21NOS
C 0.77 -4.13 -1.28
N 0.85 -3.07 -0.28
C 0.32 -1.79 -0.75
C 1.33 -1.12 -1.67
O 0.86 0.14 -2.10
C 0.60 1.06 -1.05
C 1.81 1.59 -0.28
C 1.12 2.35 0.85
C -0.12 1.52 1.23
C -1.33 2.40 1.53
C -2.53 1.60 2.02
S -3.01 0.27 0.86
C -1.80 0.55 -0.45
C -0.35 0.53 0.04
C 0.08 -0.88 0.45
H 1.03 -5.08 -0.82
H 1.49 -3.94 -2.08
H -0.22 -4.22 -1.74
H 0.33 -3.35 0.54
H -0.61 -1.93 -1.31
H 2.29 -1.04 -1.14
H 1.49 -1.70 -2.58
H 0.12 1.91 -1.55
H 2.45 2.21 -0.90
H 2.41 0.77 0.11
H 1.77 2.52 1.71
H 0.80 3.33 0.48
H 0.09 0.93 2.12
H -1.06 3.11 2.31
H -1.60 2.98 0.65
H -2.30 1.13 2.97
H -3.39 2.25 2.16
H -1.97 -0.24 -1.18
H -2.01 1.50 -0.95
H -0.68 -1.31 1.11
H 1.01 -0.83 1.02